Calculated effects of one substituent (isolated molecules, 298.15 K, ±0.6 kcal/mol)

Bond dissociation enthalpy:

| substituent | molecule | product | bond dissociation enthalpy (kcal/mol) |
| --- | --- | --- | --- |
| fluoro | O=C(O)c1cccc(OCF)c1 | O=C(O)c1c[c]ccc1 + [O]CF | 98.5 |
| methylthio | CSCOc1cccc(C(=O)O)c1 | CSC[O] + O=C(O)c1c[c]ccc1 | 100.1 |
| hydroxy | O=C(O)c1cccc(OCO)c1 | O=C(O)c1c[c]ccc1 + [O]CO | 100.2 |
| chloro | O=C(O)c1cccc(OCCl)c1 | O=C(O)c1c[c]ccc1 + [O]CCl | 100.2 |
| bromo | O=C(O)c1cccc(OCBr)c1 | O=C(O)c1c[c]ccc1 + [O]CBr | 100.3 |
| mercapto | O=C(O)c1cccc(OCS)c1 | O=C(O)c1c[c]ccc1 + [O]CS | 101.0 |
| carbamoyl | NC(=O)COc1cccc(C(=O)O)c1 | NC(=O)C[O] + O=C(O)c1c[c]ccc1 | 101.1 |
| amino | NCOc1cccc(C(=O)O)c1 | NC[O] + O=C(O)c1c[c]ccc1 | 101.9 |
| methylsulfonyl | CS(=O)(=O)COc1cccc(C(=O)O)c1 | CS(=O)(=O)C[O] + O=C(O)c1c[c]ccc1 | 102.1 |
| trifluoromethyl | O=C(O)c1cccc(OCC(F)(F)F)c1 | O=C(O)c1c[c]ccc1 + [O]CC(F)(F)F | 102.2 |
| acetamido | CC(=O)NCOc1cccc(C(=O)O)c1 | CC(=O)NC[O] + O=C(O)c1c[c]ccc1 | 102.2 |
| cyclopropyl | O=C(O)c1cccc(OCC2CC2)c1 | O=C(O)c1c[c]ccc1 + [O]CC1CC1 | 102.3 |
| tert-butyl | CC(C)(C)COc1cccc(C(=O)O)c1 | CC(C)(C)C[O] + O=C(O)c1c[c]ccc1 | 102.4 |
| vinyl | C=CCOc1cccc(C(=O)O)c1 | C=CC[O] + O=C(O)c1c[c]ccc1 | 102.6 |
| H | COc1cccc(C(=O)O)c1 | C[O] + O=C(O)c1c[c]ccc1 | 102.6 |
| ethynyl | C#CCOc1cccc(C(=O)O)c1 | C#CC[O] + O=C(O)c1c[c]ccc1 | 102.6 |
| aminomethyl | NCCOc1cccc(C(=O)O)c1 | NCC[O] + O=C(O)c1c[c]ccc1 | 102.7 |
| isopropyl | CC(C)COc1cccc(C(=O)O)c1 | CC(C)C[O] + O=C(O)c1c[c]ccc1 | 102.8 |
| hydroxymethyl | O=C(O)c1cccc(OCCO)c1 | O=C(O)c1c[c]ccc1 + [O]CCO | 102.8 |
| benzyl | O=C(O)c1cccc(OCCc2ccccc2)c1 | O=C(O)c1c[c]ccc1 + [O]CCc1ccccc1 | 102.8 |

| substituent | molecule | product | bond dissociation enthalpy (kcal/mol) |
| --- | --- | --- | --- |
| hydroxymethyl | CC(=O)c1cccc(S(=O)(=O)NCCO)c1 | CC(=O)c1cc[c]c(S(=O)(=O)NCCO)c1 + [H] | 113.6 |
| aminomethyl | CC(=O)c1cccc(S(=O)(=O)NCCN)c1 | CC(=O)c1cc[c]c(S(=O)(=O)NCCN)c1 + [H] | 113.7 |
| H | CNS(=O)(=O)c1cccc(C(C)=O)c1 | CNS(=O)(=O)c1[c]ccc(C(C)=O)c1 + [H] | 114.3 |
| amino | CC(=O)c1cccc(S(=O)(=O)NCN)c1 | CC(=O)c1cc[c]c(S(=O)(=O)NCN)c1 + [H] | 114.3 |
| cyclopropyl | CC(=O)c1cccc(S(=O)(=O)NCC2CC2)c1 | CC(=O)c1cc[c]c(S(=O)(=O)NCC2CC2)c1 + [H] | 114.3 |
| methylsulfonyl | CC(=O)c1cccc(S(=O)(=O)NCS(C)(=O)=O)c1 | CC(=O)c1cc[c]c(S(=O)(=O)NCS(C)(=O)=O)c1 + [H] | 114.3 |
| isopropyl | CC(=O)c1cccc(S(=O)(=O)NCC(C)C)c1 | CC(=O)c1cc[c]c(S(=O)(=O)NCC(C)C)c1 + [H] | 114.3 |
| nitro | CC(=O)c1cccc(S(=O)(=O)NC[N+](=O)[O-])c1 | CC(=O)c1cc[c]c(S(=O)(=O)NC[N+](=O)[O-])c1 + [H] | 114.3 |
| ethynyl | C#CCNS(=O)(=O)c1cccc(C(C)=O)c1 | C#CCNS(=O)(=O)c1[c]ccc(C(C)=O)c1 + [H] | 114.4 |
| acetamido | CC(=O)NCNS(=O)(=O)c1cccc(C(C)=O)c1 | CC(=O)NCNS(=O)(=O)c1[c]ccc(C(C)=O)c1 + [H] | 114.4 |
| methoxy | COCNS(=O)(=O)c1cccc(C(C)=O)c1 | COCNS(=O)(=O)c1[c]ccc(C(C)=O)c1 + [H] | 114.5 |
| formyl | CC(=O)c1cccc(S(=O)(=O)NCC=O)c1 | CC(=O)c1cc[c]c(S(=O)(=O)NCC=O)c1 + [H] | 114.5 |
| chloro | CC(=O)c1cccc(S(=O)(=O)NCCl)c1 | CC(=O)c1cc[c]c(S(=O)(=O)NCCl)c1 + [H] | 114.5 |
| bromo | CC(=O)c1cccc(S(=O)(=O)NCBr)c1 | CC(=O)c1cc[c]c(S(=O)(=O)NCBr)c1 + [H] | 114.5 |
| mercapto | CC(=O)c1cccc(S(=O)(=O)NCS)c1 | CC(=O)c1cc[c]c(S(=O)(=O)NCS)c1 + [H] | 114.7 |
| methoxycarbonyl | COC(=O)CNS(=O)(=O)c1cccc(C(C)=O)c1 | COC(=O)CNS(=O)(=O)c1[c]ccc(C(C)=O)c1 + [H] | 114.7 |
| hydroxy | CC(=O)c1cccc(S(=O)(=O)NCO)c1 | CC(=O)c1cc[c]c(S(=O)(=O)NCO)c1 + [H] | 114.7 |
| cyano | CC(=O)c1cccc(S(=O)(=O)NCC#N)c1 | CC(=O)c1cc[c]c(S(=O)(=O)NCC#N)c1 + [H] | 114.7 |
| fluoro | CC(=O)c1cccc(S(=O)(=O)NCF)c1 | CC(=O)c1cc[c]c(S(=O)(=O)NCF)c1 + [H] | 114.7 |
| dimethylamino | CC(=O)c1cccc(S(=O)(=O)NCN(C)C)c1 | CC(=O)c1cc[c]c(S(=O)(=O)NCN(C)C)c1 + [H] | 114.9 |

Oxime formation with NO:

| substituent | molecule | product | reaction enthalpy (kcal/mol) |
| --- | --- | --- | --- |
| H | O=CCOc1ccccc1 | ON=CCOc1ccccc1 + O | -14.2 |
| trifluoromethyl | O=C(COc1ccccc1)C(F)(F)F | ON=C(COc1ccccc1)C(F)(F)F + O | -13.9 |
| carboxy | O=C(O)C(=O)COc1ccccc1 | O=C(O)C(COc1ccccc1)=NO + O | -13.6 |
| fluoromethyl | O=C(CF)COc1ccccc1 | ON=C(CF)COc1ccccc1 + O | -12.2 |
| vinyl | C=CC(=O)COc1ccccc1 | C=CC(COc1ccccc1)=NO + O | -11.0 |
| phenyl | O=C(COc1ccccc1)c1ccccc1 | ON=C(COc1ccccc1)c1ccccc1 + O | -10.6 |